**Computed electron affinities of radicals (gas phase, 298.15 K, from a machine-learned potential, ±0.5 kcal/mol)**

| radical | anion | electron affinity (kcal/mol) |
| --- | --- | --- |
| [NH]c1ccccc1N | [NH-]c1ccccc1N | 33.4 |
| [NH]c1ccccc1O | [NH-]c1ccccc1O | 32.5 |
| Nc1ccccc1[O] | Nc1ccccc1[O-] | 44.9 |
| [NH]c1ccccc1S | [NH-]c1ccccc1S | 41.0 |
| Nc1ccccc1[S] | Nc1ccccc1[S-] | 52.4 |
| [O]C(=O)c1ccccc1Br | O=C([O-])c1ccccc1Br | 84.9 |
| [O]C(=O)c1ccccc1C(F)(F)F | O=C([O-])c1ccccc1C(F)(F)F | 88.8 |
| [O]C(=O)c1ccccc1C1CC1 | O=C([O-])c1ccccc1C1CC1 | 81.5 |
| [O]C(=O)c1ccccc1CO | O=C([O-])c1ccccc1CO | 93.8 |
| [O]C(=O)c1ccccc1Cl | O=C([O-])c1ccccc1Cl | 84.6 |
| [O]C(=O)c1ccccc1O | O=C([O-])c1ccccc1O | 98.6 |
| [O]c1ccccc1C(=O)O | O=C(O)c1ccccc1[O-] | 78.9 |
| [O]C(=O)c1ccccc1[N+](=O)[O-] | O=C([O-])c1ccccc1[N+](=O)[O-] | 93.2 |
| [O]C(=O)c1ccccc1C=O | O=Cc1ccccc1C(=O)[O-] | 91.6 |